Reaction thermochemistry (computed, isolated molecules, 298.15 K, ±0.017 eV):

reaction	type	ΔH (eV)	ΔG (eV)
C#CCC=S + [H][H] → C=CCC=S	hydrogenation of the C#C bond to C=C	-1.793	-1.412